A relaxed molecule, calculated positions (Å). Atoms in the order of the SMILES, hydrogens last

C#CC/C=C\C=N/Cl

Bonds of each atom but hydrogen, with their lengths:
C1: C2 1.204, H9 1.062
C2: C1 1.204, C3 1.465
C3: C2 1.465, C4 1.502, H10 1.088, H11 1.093
C4: C3 1.502, C5 1.341, H12 1.083
C5: C4 1.341, C6 1.452, H13 1.079
C6: C5 1.452, N7 1.283, H14 1.085
N7: C6 1.283, Cl8 1.735
Cl8: N7 1.735

Positions:
C1 2.040 0.943 2.447
C2 1.575 0.205 1.617
C3 1.004 -0.662 0.584
C4 0.619 0.132 -0.632
C5 -0.597 0.229 -1.190
C6 -1.784 -0.436 -0.684
N7 -2.989 -0.413 -1.125
Cl8 -3.240 0.554 -2.544
H9 2.448 1.588 3.185
H10 0.162 -1.213 0.998
H11 1.755 -1.403 0.299
H12 1.430 0.689 -1.085
H13 -0.720 0.843 -2.069
H14 -1.701 -1.055 0.203